**Enthalpies of isomers (calculated, gas phase, 298.15 K, ±1 kJ/mol)**

C10H13BrN2O3S2:

| isomer | enthalpy above the lowest of these (kJ/mol) |
| --- | --- |
| CS[C@H](O)[C@@H](C)Oc1nc(Br)cnc1SC(C)=O | 0 |
| CS[C@H](O)[C@H](C)Oc1nc(Br)cnc1SC(C)=O | 8 |

C9H13BO3:

| isomer | enthalpy above the lowest of these (kJ/mol) |
| --- | --- |
| C=C/C=C(\B(O)O)C(=O)C1CCC1 | 0 |
| C=C/C=C(/B(O)O)C(=O)C1CCC1 | 11 |

C10H19NOSi:

| isomer | enthalpy above the lowest of these (kJ/mol) |
| --- | --- |
| C[Si](C)(C)[C@H]1C(=O)N[C@@H]1C1CCC1 | 0 |
| C[Si](C)(C)[C@H]1C(=O)N[C@H]1C1CCC1 | 10 |